Bonds broken and formed, computed (isolated molecules, 298.15 K, bond dissociation enthalpies in kJ/mol, from a machine-learned potential, ±2 kJ/mol)

NC(=O)CCc1cccc(Cl)c1 + OO -> O + NC(=O)CC(O)c1cccc(Cl)c1
Broken: H-C in NC(=O)CCc1cccc(Cl)c1 371, O-O in OO 210
Formed: H-O in O 496, C-O in NC(=O)CC(O)c1cccc(Cl)c1 361
ΔH = 581 - 857 = -276 kJ/mol